Conformers (calculated, gas phase, atoms numbered as in the SMILES, hydrogens last, ±0.4 kJ/mol)

COC/C(=N/O)SC:

conformer: shape | relative energy (kJ/mol)
1: C1-O2-C3-C4 -66°; O2-C3-C4-N5 115°; C4-N5-O6-H14 -180°; C3-C4-S7-C8 -9° | 0.00
2: C1-O2-C3-C4 67°; O2-C3-C4-N5 -116°; C4-N5-O6-H14 177°; C3-C4-S7-C8 -147° | 14.38
3: C1-O2-C3-C4 72°; O2-C3-C4-N5 -106°; C4-N5-O6-H14 -6°; C3-C4-S7-C8 -55° | 18.38
4: C1-O2-C3-C4 -176°; O2-C3-C4-N5 -122°; C4-N5-O6-H14 2°; C3-C4-S7-C8 -87° | 18.79
5: C1-O2-C3-C4 -71°; O2-C3-C4-N5 113°; C4-N5-O6-H14 5°; C3-C4-S7-C8 -93° | 22.37

CC(=O)COC(=O)[C@H](O)S(C)(=O)=O:

1: C1-C2-C4-O5 -3°; C2-C4-O5-C6 87°; C4-O5-C6-O7 1°; O5-C6-C8-O9 -166°; C6-C8-O9-H20 -22°; hydrogen bond O9-H···O7 2.10 Å | 0.00
2: C1-C2-C4-O5 177°; C2-C4-O5-C6 -74°; C4-O5-C6-O7 -3°; O5-C6-C8-O9 -174°; C6-C8-O9-H20 -15°; hydrogen bond O9-H···O7 2.05 Å | 2.59
3: C1-C2-C4-O5 177°; C2-C4-O5-C6 70°; C4-O5-C6-O7 7°; O5-C6-C8-O9 -167°; C6-C8-O9-H20 -11°; hydrogen bond O9-H···O7 2.03 Å | 5.57
4: C1-C2-C4-O5 -6°; C2-C4-O5-C6 -81°; C4-O5-C6-O7 7°; O5-C6-C8-O9 -172°; C6-C8-O9-H20 -17°; hydrogen bond O9-H···O7 2.06 Å | 7.67

COC(=O)N1CC[C@H](SC)C1:

1: C1-O2-C3-O4 1°; O2-C3-N5-C6 -10°; C7-C8-S9-C10 -179° | 0.00
2: C1-O2-C3-O4 -1°; O2-C3-N5-C6 2°; C7-C8-S9-C10 177° | 0.78
3: C1-O2-C3-O4 0°; O2-C3-N5-C6 178°; C7-C8-S9-C10 178° | 1.08
4: C1-O2-C3-O4 1°; O2-C3-N5-C6 -2°; C7-C8-S9-C10 72° | 1.49
5: C1-O2-C3-O4 0°; O2-C3-N5-C6 178°; C7-C8-S9-C10 69° | 1.72

CC(=O)[C@H]1CCC[C@H](S)[C@H]([P@@](C)CF)O1:

1: C1-C2-C4-C5 151°; C7-C8-S9-H27 -80°; C8-C10-P11-C12 170°; C10-P11-C13-F14 -159° | 0.00
2: C1-C2-C4-C5 -146°; C7-C8-S9-H27 59°; C8-C10-P11-C12 58°; C10-P11-C13-F14 -55° | 0.76
3: C1-C2-C4-C5 74°; C7-C8-S9-H27 73°; C8-C10-P11-C12 43°; C10-P11-C13-F14 -53° | 1.36
4: C1-C2-C4-C5 151°; C7-C8-S9-H27 -89°; C8-C10-P11-C12 56°; C10-P11-C13-F14 -175° | 4.00
5: C1-C2-C4-C5 166°; C7-C8-S9-H27 -168°; C8-C10-P11-C12 76°; C10-P11-C13-F14 -48° | 4.25

Oc1ccccc1S[C@H]1CCCC[C@H]1O:

1: H16-O1-C2-C3 173°; C6-C7-S8-C9 96°; C7-S8-C9-C10 167°; C13-C14-O15-H31 170°; S8 on C9 equatorial; O15 on C14 axial | 0.00
2: H16-O1-C2-C3 174°; C6-C7-S8-C9 -91°; C7-S8-C9-C10 176°; C13-C14-O15-H31 -63°; S8 on C9 equatorial; O15 on C14 axial; hydrogen bond O1-H···O15 2.16 Å | 3.44
3: H16-O1-C2-C3 179°; C6-C7-S8-C9 -99°; C7-S8-C9-C10 116°; C13-C14-O15-H31 -167°; S8 on C9 axial; O15 on C14 equatorial; hydrogen bond O1-H···O15 2.11 Å | 7.72
4: H16-O1-C2-C3 -174°; C6-C7-S8-C9 -97°; C7-S8-C9-C10 51°; C13-C14-O15-H31 173°; S8 on C9 equatorial; O15 on C14 axial | 7.82
5: H16-O1-C2-C3 4°; C6-C7-S8-C9 116°; C7-S8-C9-C10 172°; C13-C14-O15-H31 166°; S8 on C9 equatorial; O15 on C14 axial | 16.95

O/C(=C(/CS)n1nnnc1Sc1nn[nH]n1)c1nnno1:

1: H22-O1-C2-C3 18°; C2-C3-C4-S5 -85°; C3-C4-S5-H25 86°; C2-C3-N6-N7 -35°; N9-C10-S11-C12 111°; hydrogen bond O1-H···N7 1.86 Å | 0.00
2: H22-O1-C2-C3 17°; C2-C3-C4-S5 125°; C3-C4-S5-H25 -66°; C2-C3-N6-N7 -34°; N9-C10-S11-C12 122°; hydrogen bond O1-H···N7 1.84 Å | 0.15
3: H22-O1-C2-C3 -20°; C2-C3-C4-S5 85°; C3-C4-S5-H25 -87°; C2-C3-N6-N7 35°; N9-C10-S11-C12 -110°; hydrogen bond O1-H···N7 1.85 Å | 2.10
4: H22-O1-C2-C3 2°; C2-C3-C4-S5 101°; C3-C4-S5-H25 -78°; C2-C3-N6-N7 0°; N9-C10-S11-C12 97°; hydrogen bond O1-H···N7 1.73 Å | 4.53
5: H22-O1-C2-C3 2°; C2-C3-C4-S5 -98°; C3-C4-S5-H25 80°; C2-C3-N6-N7 -6°; N9-C10-S11-C12 -91°; hydrogen bond O1-H···N7 1.73 Å | 4.70